Effects of one substituent, calculated (isolated molecules, 298.15 K, ±2 kJ/mol):

Bond dissociation enthalpy:

{"substituent": "cyclopropyl", "molecule": "C=CC(OC(=O)CC1CC1)C(N)=O", "product": "[CH]=CC(OC(=O)CC1CC1)C(N)=O + [H]", "bond_dissociation_enthalpy_kj_per_mol": 466.0}
{"substituent": "H", "molecule": "C=CC(OC(C)=O)C(N)=O", "product": "[CH]=CC(OC(C)=O)C(N)=O + [H]", "bond_dissociation_enthalpy_kj_per_mol": 466.0}
{"substituent": "methoxycarbonyl", "molecule": "C=CC(OC(=O)CC(=O)OC)C(N)=O", "product": "[CH]=CC(OC(=O)CC(=O)OC)C(N)=O + [H]", "bond_dissociation_enthalpy_kj_per_mol": 468.4}
{"substituent": "4-chlorophenyl", "molecule": "C=CC(OC(=O)Cc1ccc(Cl)cc1)C(N)=O", "product": "[CH]=CC(OC(=O)Cc1ccc(Cl)cc1)C(N)=O + [H]", "bond_dissociation_enthalpy_kj_per_mol": 468.8}
{"substituent": "methylsulfonyl", "molecule": "C=CC(OC(=O)CS(C)(=O)=O)C(N)=O", "product": "[CH]=CC(OC(=O)CS(C)(=O)=O)C(N)=O + [H]", "bond_dissociation_enthalpy_kj_per_mol": 469.0}
{"substituent": "4-aminophenyl", "molecule": "C=CC(OC(=O)Cc1ccc(N)cc1)C(N)=O", "product": "[CH]=CC(OC(=O)Cc1ccc(N)cc1)C(N)=O + [H]", "bond_dissociation_enthalpy_kj_per_mol": 469.1}
{"substituent": "allyl", "molecule": "C=CCCC(=O)OC(C=C)C(N)=O", "product": "[CH]=CC(OC(=O)CCC=C)C(N)=O + [H]", "bond_dissociation_enthalpy_kj_per_mol": 469.2}
{"substituent": "methylthio", "molecule": "C=CC(OC(=O)CSC)C(N)=O", "product": "[CH]=CC(OC(=O)CSC)C(N)=O + [H]", "bond_dissociation_enthalpy_kj_per_mol": 469.3}
{"substituent": "mercapto", "molecule": "C=CC(OC(=O)CS)C(N)=O", "product": "[CH]=CC(OC(=O)CS)C(N)=O + [H]", "bond_dissociation_enthalpy_kj_per_mol": 469.4}

Oxime formation with NO:

{"substituent": "dihydroxyboryl", "molecule": "Cc1ccc(C(C=O)CB(O)O)cc1", "product": "Cc1ccc(C(C=NO)CB(O)O)cc1 + O", "reaction_enthalpy_kj_per_mol": -55.5}
{"substituent": "nitro", "molecule": "Cc1ccc(C(C=O)C[N+](=O)[O-])cc1", "product": "Cc1ccc(C(C=NO)C[N+](=O)[O-])cc1 + O", "reaction_enthalpy_kj_per_mol": -54.8}
{"substituent": "isopropenyl", "molecule": "C=C(C)CC(C=O)c1ccc(C)cc1", "product": "C=C(C)CC(C=NO)c1ccc(C)cc1 + O", "reaction_enthalpy_kj_per_mol": -51.9}
{"substituent": "H", "molecule": "Cc1ccc(C(C)C=O)cc1", "product": "Cc1ccc(C(C)C=NO)cc1 + O", "reaction_enthalpy_kj_per_mol": -51.8}
{"substituent": "methoxycarbonyl", "molecule": "COC(=O)CC(C=O)c1ccc(C)cc1", "product": "COC(=O)CC(C=NO)c1ccc(C)cc1 + O", "reaction_enthalpy_kj_per_mol": -51.6}
{"substituent": "cyclobutyl", "molecule": "Cc1ccc(C(C=O)CC2CCC2)cc1", "product": "Cc1ccc(C(C=NO)CC2CCC2)cc1 + O", "reaction_enthalpy_kj_per_mol": -50.5}
{"substituent": "dimethylphosphino", "molecule": "Cc1ccc(C(C=O)CP(C)C)cc1", "product": "Cc1ccc(C(C=NO)CP(C)C)cc1 + O", "reaction_enthalpy_kj_per_mol": -48.9}

Proton affinity:

{"substituent": "nitro", "molecule": "N=C(C[N+](=O)[O-])OCCF", "product": "[NH2+]=C(C[N+](=O)[O-])OCCF", "proton_affinity_kj_per_mol": 901.1}
{"substituent": "trifluoromethyl", "molecule": "N=C(CC(F)(F)F)OCCF", "product": "[NH2+]=C(CC(F)(F)F)OCCF", "proton_affinity_kj_per_mol": 912.6}
{"substituent": "4-nitrophenyl", "molecule": "N=C(Cc1ccc([N+](=O)[O-])cc1)OCCF", "product": "[NH2+]=C(Cc1ccc([N+](=O)[O-])cc1)OCCF", "proton_affinity_kj_per_mol": 931.6}
{"substituent": "4-cyanophenyl", "molecule": "N#Cc1ccc(CC(=N)OCCF)cc1", "product": "N#Cc1ccc(CC(=[NH2+])OCCF)cc1", "proton_affinity_kj_per_mol": 933.4}
{"substituent": "H", "molecule": "CC(=N)OCCF", "product": "CC(=[NH2+])OCCF", "proton_affinity_kj_per_mol": 940.2}
{"substituent": "phenoxy", "molecule": "N=C(COc1ccccc1)OCCF", "product": "[NH2+]=C(COc1ccccc1)OCCF", "proton_affinity_kj_per_mol": 944.5}
{"substituent": "vinyl", "molecule": "C=CCC(=N)OCCF", "product": "C=CCC(=[NH2+])OCCF", "proton_affinity_kj_per_mol": 950.8}
{"substituent": "tert-butyl", "molecule": "CC(C)(C)CC(=N)OCCF", "product": "CC(C)(C)CC(=[NH2+])OCCF", "proton_affinity_kj_per_mol": 954.6}
{"substituent": "4-methylphenyl", "molecule": "Cc1ccc(CC(=N)OCCF)cc1", "product": "Cc1ccc(CC(=[NH2+])OCCF)cc1", "proton_affinity_kj_per_mol": 965.0}